Heats of reaction (computed, gas phase, 298.15 K, ±3 kJ/mol)

| reaction | type | ΔH (kJ/mol) |
| --- | --- | --- |
| COC(=O)C1COC(C(=O)O)C1 + chlorine, ClCl ⇌ COC(=O)C1CC(C(=O)O)OC1Cl + hydrogen chloride, Cl | chlorination of a saturated carbon | -134.1 |
| COC(=O)C1COC(C(=O)O)C1 + methylamine, CN ⇌ CNC(=O)C1CC(C(=O)OC)CO1 + water, O | condensation of the acid with methylamine | -39.9 |
| C=CCC=CC(=O)OCC(=O)OC + 1,3-butadiene, C=CC=C ⇌ COC(=O)COC(=O)C=CCC1CC=CCC1 | Diels-Alder reaction with 1,3-butadiene | -167.4 |
| C=CCC=CC(=O)OCC(=O)OC + water, O ⇌ C=CCC=CC(=O)OCC(=O)O + methanol, CO | hydrolysis of the C(=O)-O bond | 20.7 |